Geometry and vibrations (calculated, gas phase, Å, at the energy minimum):

CCO[C@@H]1CN[C@H]2C[C@@H]3CNCC[C@@]321, C11H20N2O:

34
CCO[C@@H]1CN[C@H]2C[C@@H]3CNCC[C@@]321
H -3.397 0.042 -1.124
H -0.476 2.402 -1.188
C 0.978 1.677 1.754
C -1.085 0.113 0.074
H -3.864 -1.354 -3.133
H -2.455 1.801 -0.195
H 3.226 -0.527 -0.192
C -2.863 -0.968 -2.948
H 0.047 -0.246 2.451
H 2.838 -2.182 -0.684
H -2.821 -1.612 -0.889
H -1.572 -0.611 0.738
C 1.132 -0.886 -0.617
H 0.204 2.237 2.273
C 0.439 0.128 0.286
H 2.182 -0.838 3.168
C 2.155 -0.563 2.114
N 2.332 -1.750 1.295
H -2.732 -0.052 -3.523
H -1.675 1.743 1.383
C -2.669 -0.698 -1.476
O -1.350 -0.232 -1.280
H 2.978 0.150 1.941
H -2.137 -1.699 -3.297
H 3.156 -2.249 1.600
H 1.221 -0.480 -1.626
H 1.631 1.965 -0.369
C 0.769 1.665 0.224
H 0.499 -1.772 -0.691
C 0.833 0.136 1.797
C -1.527 1.560 0.318
N -0.427 2.397 -0.175
H 1.948 2.044 2.086
C 2.484 -1.337 -0.095

Vibrational wavenumbers, cm⁻¹: 45, 62, 78, 95, 140, 181, 244, 265, 287, 298, 337, 391, 406, 434, 451, 481, 517, 556, 633, 679, 742, 796, 816, 820, 823, 850, 890, 896, 916, 920, 941, 969, 978, 996, 1015, 1024, 1054, 1063, 1087, 1111, 1120, 1134, 1157, 1168, 1175, 1186, 1191, 1197, 1214, 1239, 1249, 1258, 1262, 1283, 1300, 1310, 1329, 1337, 1341, 1361, 1364, 1379, 1390, 1406, 1431, 1442, 1462, 1473, 1478, 1485, 1492, 1504, 1508, 1510, 1515, 1535, 2925, 2927, 2985, 3006, 3018, 3044, 3049, 3051, 3061, 3072, 3078, 3084, 3092, 3098, 3121, 3129, 3130, 3134, 3502, 3534
Zero-point energy: 8.401 eV
Entropy at 298.15 K (vibrations below 60 cm^-1 counted as 60): 468.9 J/(mol K)
Rotational constants (GHz): 1.105, 0.525, 0.409

C[C@@H](CNO)c1sncc1/N=N/c1nnnc(O)c1N, C9H12N8O2S:

32
C[C@@H](CNO)c1sncc1/N=N/c1nnnc(O)c1N
H 0.393 4.133 0.527
C -0.410 -4.264 0.430
N 0.630 -1.865 0.867
S -1.024 3.691 -1.800
H -0.148 1.456 1.878
N 0.517 -4.100 1.343
O 2.222 0.609 1.263
H 1.621 -0.146 1.140
N 2.161 1.288 0.007
C -0.113 2.539 1.848
C -0.330 -1.998 -0.061
H -2.007 0.515 -2.730
H 2.243 3.229 -0.628
N -0.742 -0.888 -0.833
H -0.445 -6.086 0.832
N -1.912 -3.403 -1.260
N 1.046 -2.891 1.556
H -1.114 2.934 2.017
H 0.537 2.882 2.652
C -0.423 2.598 -0.647
N -1.778 2.569 -2.756
O -0.903 -5.495 0.221
C 1.906 2.692 0.263
N -0.475 0.210 -0.282
C -0.916 -3.219 -0.356
H -2.062 -2.661 -1.921
C -0.821 1.332 -1.036
H 2.483 3.052 1.122
C -1.584 1.378 -2.239
H -2.085 -4.343 -1.569
H 3.106 1.213 -0.355
C 0.427 3.039 0.507

Vibrational wavenumbers, cm⁻¹: 28, 47, 64, 74, 101, 120, 130, 147, 174, 182, 201, 242, 251, 270, 275, 296, 302, 322, 349, 413, 417, 436, 449, 496, 522, 527, 537, 554, 589, 598, 602, 630, 662, 675, 708, 719, 742, 800, 803, 838, 860, 872, 912, 933, 970, 980, 991, 1034, 1043, 1090, 1101, 1134, 1154, 1176, 1190, 1207, 1240, 1273, 1293, 1326, 1344, 1373, 1382, 1398, 1411, 1419, 1458, 1461, 1473, 1494, 1497, 1507, 1512, 1516, 1565, 1605, 1631, 1661, 2999, 3019, 3048, 3066, 3119, 3172, 3222, 3483, 3587, 3607, 3714, 3772
Zero-point energy: 6.483 eV
Entropy at 298.15 K (vibrations below 60 cm^-1 counted as 60): 575.7 J/(mol K)
Rotational constants (GHz): 0.585, 0.187, 0.150